Reaction energies, calculated (isolated molecules, 298.15 K, machine-learned potential, ±0.6 kcal/mol)

reaction: type, reaction enthalpy (kcal/mol)
COC1CCC(O)CC1 + ClCl ⇌ COC1CCC(O)CC1Cl + Cl: chlorination of a saturated carbon, -30.6
COC1CCC(O)CC1 ⇌ COC1CCC(=O)CC1 + [H][H]: loss of hydrogen from the alcohol, 14.5
COCC1CCCCC1 + ClCl ⇌ COCC1CCCC(Cl)C1 + Cl: chlorination of a saturated carbon, -32.5
COCC1CCCCC1 + ClCl ⇌ COCC1(Cl)CCCCC1 + Cl: chlorination of a saturated carbon, -33.7
CP(C)C1CCCCC1 + ClCl ⇌ CP(CCl)C1CCCCC1 + Cl: chlorination of a saturated carbon, -27.8
CP(C)C1CCCCC1 + ClCl ⇌ CP(C)C1(Cl)CCCCC1 + Cl: chlorination of a saturated carbon, -32.9
CSC1CCC(C)CC1 + ClCl ⇌ CSC1(Cl)CCC(C)CC1 + Cl: chlorination of a saturated carbon, -32.0
CSC1CCC(C)CC1 + ClCl ⇌ CSC1CCC(C)CC1Cl + Cl: chlorination of a saturated carbon, -30.6
CSC1CCC(F)CC1 + ClCl ⇌ CSC1CCC(F)CC1Cl + Cl: chlorination of a saturated carbon, -30.2
CSC1CCC(F)CC1 + OO ⇌ CS(=O)C1CCC(F)CC1 + O: oxidation of the sulfur atom with hydrogen peroxide, -52.2
FCC1CCCCC1 + ClCl ⇌ FC(Cl)C1CCCCC1 + Cl: chlorination of a saturated carbon, -31.9
FCC1CCCCC1 + C ⇌ CC1CCCCC1 + CF: exchange of groups with methane, 5.7